Deprotonation enthalpies (computed, gas phase, 298.15 K, machine-learned potential, ±2 kJ/mol):

**C=CC(N)C(=O)NCS(C)(=O)=O**

{"ion_formed": "C=CC(N)C(=O)[N-]CS(C)(=O)=O", "atom": "N", "deprotonation_enthalpy_kj_per_mol": 1416.8}
{"ion_formed": "C=C[C-](N)C(=O)NCS(C)(=O)=O", "atom": "C", "deprotonation_enthalpy_kj_per_mol": 1437.3}
{"ion_formed": "C=CC(N)C(=O)NCS([CH2-])(=O)=O", "atom": "C", "deprotonation_enthalpy_kj_per_mol": 1506.4}
{"ion_formed": "C=CC(N)C(=O)N[CH-]S(C)(=O)=O", "atom": "C", "deprotonation_enthalpy_kj_per_mol": 1509.2}

**C=CC(N)C(=O)NCSC**

{"ion_formed": "C=CC(N)C(=O)[N-]CSC", "atom": "N", "deprotonation_enthalpy_kj_per_mol": 1461.0}
{"ion_formed": "C=C[C-](N)C(=O)NCSC", "atom": "C", "deprotonation_enthalpy_kj_per_mol": 1473.8}
{"ion_formed": "C=CC([NH-])C(=O)NCSC", "atom": "N", "deprotonation_enthalpy_kj_per_mol": 1557.0}

**C=CC(N)C(=O)NC[N+](=O)[O-]**

{"ion_formed": "C=CC(N)C(=O)[N-]C[N+](=O)[O-]", "atom": "N", "deprotonation_enthalpy_kj_per_mol": 1424.3}
{"ion_formed": "C=CC(N)C(=O)N[CH-][N+](=O)[O-]", "atom": "C", "deprotonation_enthalpy_kj_per_mol": 1441.3}
{"ion_formed": "C=C[C-](N)C(=O)NC[N+](=O)[O-]", "atom": "C", "deprotonation_enthalpy_kj_per_mol": 1445.7}

**C=CC(N)C(=O)NC[SiH3]**

{"ion_formed": "C=CC(N)C(=O)[N-]C[SiH3]", "atom": "N", "deprotonation_enthalpy_kj_per_mol": 1464.2}
{"ion_formed": "C=C[C-](N)C(=O)NC[SiH3]", "atom": "C", "deprotonation_enthalpy_kj_per_mol": 1487.0}

**C=CCC(N)C(=O)NC**

{"ion_formed": "C=CCC(N)C(=O)[N-]C", "atom": "N", "deprotonation_enthalpy_kj_per_mol": 1495.1}
{"ion_formed": "C=CC[C-](N)C(=O)NC", "atom": "C", "deprotonation_enthalpy_kj_per_mol": 1570.6}
{"ion_formed": "C=CCC([NH-])C(=O)NC", "atom": "N", "deprotonation_enthalpy_kj_per_mol": 1577.1}

**C=CCC(N)C(=O)NCCl**

{"ion_formed": "C=CCC(N)C(=O)[N-]CCl", "atom": "N", "deprotonation_enthalpy_kj_per_mol": 1456.6}
{"ion_formed": "C=CC[C-](N)C(=O)NCCl", "atom": "C", "deprotonation_enthalpy_kj_per_mol": 1513.9}